Electron affinities of radicals, computed (isolated molecules, 298.15 K, machine-learned potential, ±1.9 kJ/mol):

| radical | anion | electron affinity (kJ/mol) |
| --- | --- | --- |
| CSCCC(C)[O] | CSCCC(C)[O-] | 215 |
| [C]#CC(C)CC(=O)OC | [C-]#CC(C)CC(=O)OC | 294 |
| C#CC(C)[CH]C(=O)OC | C#CC(C)[CH-]C(=O)OC | 177 |
| [C]#CC(C)CC(C)=O | [C-]#CC(C)CC(C)=O | 311 |
| C#CC(C)[CH]C(C)=O | C#CC(C)[CH-]C(C)=O | 191 |
| C#CC(C)CC([CH2])=O | C#CC(C)CC([CH2-])=O | 201 |
| [C]#CC(C)CC(N)=O | [C-]#CC(C)CC(N)=O | 339 |
| C#CC(C)[CH]C(N)=O | C#CC(C)[CH-]C(N)=O | 166 |
| C#CC(C)CC([NH])=O | C#CC(C)CC([NH-])=O | 295 |
| [C]#CC(C)CC=C | [C-]#CC(C)CC=C | 290 |
| [C]#CC(C)CF | [C-]#CC(C)CF | 305 |